## Reaction enthalpies from bond strengths (computed, isolated molecules, 298.15 K, bond dissociation enthalpies in kcal/mol, ±0.6 kcal/mol)

CC(CCC(F)(F)F)Cc1ccccc1 + hydrogen peroxide, OO → phenol, Oc1ccccc1 + CC(CO)CCC(F)(F)F
Broken: C-C in CC(CCC(F)(F)F)Cc1ccccc1 103.3, O-O in hydrogen peroxide, OO 50.1
Formed: C-O in phenol, Oc1ccccc1 111.3, C-O in CC(CO)CCC(F)(F)F 94.4
ΔH = 153.4 - 205.7 = -52.3 kcal/mol